## Calculated bonds broken and formed (isolated molecules, 298.15 K, bond dissociation enthalpies in kJ/mol, machine-learned potential, ±3 kJ/mol)

NCCC(=O)c1cccc(C(N)=O)c1 + OO (hydrogen peroxide) → NCCC(=O)O + NC(=O)c1cccc(O)c1
Broken: C-C in NCCC(=O)c1cccc(C(N)=O)c1 413, O-O in OO (hydrogen peroxide) 210
Formed: C-O in NCCC(=O)O 460, C-O in NC(=O)c1cccc(O)c1 469
ΔH = 623 - 929 = -306 kJ/mol